Bond dissociation enthalpy by substituent (computed, isolated molecules, 298.15 K, ±2 kJ/mol)

| substituent | molecule | product | bond dissociation enthalpy (kJ/mol) |
| --- | --- | --- | --- |
| acetyl | CC(=O)COC(=O)OC[Si](C)(C)C | CC(=O)[CH]OC(=O)OC[Si](C)(C)C + [H] | 377.5 |
| mercapto | C[Si](C)(C)COC(=O)OCS | C[Si](C)(C)COC(=O)O[CH]S + [H] | 408.1 |
| propargyl | C#CCCOC(=O)OC[Si](C)(C)C | C#CC[CH]OC(=O)OC[Si](C)(C)C + [H] | 416.4 |
| methylsulfinyl | CS(=O)COC(=O)OC[Si](C)(C)C | CS(=O)[CH]OC(=O)OC[Si](C)(C)C + [H] | 416.8 |
| H | COC(=O)OC[Si](C)(C)C | [CH2]OC(=O)OC[Si](C)(C)C + [H] | 416.9 |
| trifluoromethyl | C[Si](C)(C)COC(=O)OCC(F)(F)F | C[Si](C)(C)COC(=O)O[CH]C(F)(F)F + [H] | 418.2 |
| acetoxy | CC(=O)OCOC(=O)OC[Si](C)(C)C | CC(=O)O[CH]OC(=O)OC[Si](C)(C)C + [H] | 423.2 |